Computed reaction enthalpies from bond strengths (gas phase, 298.15 K, bond dissociation enthalpies in kJ/mol, ±2 kJ/mol):

CSC(N)C(=O)OCC(=O)O + [H][H] -> COC(=O)C(N)SC + O=CO; broken C-C in CSC(N)C(=O)OCC(=O)O 378, H-H in [H][H] 435; formed C-H in COC(=O)C(N)SC 417, C-H in O=CO 412; ΔH 813 - 829 = -16 kJ/mol